Conformers of NC(=O)C(=O)C(=O)CC(=O)O, computed (gas phase, atoms numbered as in the SMILES, hydrogens last, ±0.4 kJ/mol):

| conformer | shape | relative energy (kJ/mol) |
| --- | --- | --- |
| 1 | H12-N1-C2-O3 0°; N1-C2-C4-O5 -8°; C2-C4-C6-O7 134°; C4-C6-C8-C9 -35°; C6-C8-C9-O10 4° | 0.0 |
| 2 | H12-N1-C2-O3 -5°; N1-C2-C4-O5 -5°; C2-C4-C6-O7 -69°; C4-C6-C8-C9 -46°; C6-C8-C9-O10 24° | 6.3 |
| 3 | H12-N1-C2-O3 176°; N1-C2-C4-O5 6°; C2-C4-C6-O7 -126°; C4-C6-C8-C9 53°; C6-C8-C9-O10 136° | 9.5 |
| 4 | H12-N1-C2-O3 174°; N1-C2-C4-O5 13°; C2-C4-C6-O7 61°; C4-C6-C8-C9 69°; C6-C8-C9-O10 131° | 10.4 |
| 5 | H12-N1-C2-O3 2°; N1-C2-C4-O5 6°; C2-C4-C6-O7 -141°; C4-C6-C8-C9 43°; C6-C8-C9-O10 178° | 10.9 |